# Computed reaction energies (gas phase, 298.15 K, ±0.04 eV)

reaction	type	reaction enthalpy (eV)	ΔG (eV)
N#Cc1cccc(C(F)(F)F)c1C1CC1 + nitric acid, O[N+](=O)[O-] = N#Cc1c([N+](=O)[O-])ccc(C(F)(F)F)c1C1CC1 + water, O	nitration of the aromatic ring with nitric acid	-0.942	-0.877
N#Cc1cccc(C(F)(F)F)c1C1CC1 + chlorine, ClCl = N#Cc1cc(Cl)cc(C(F)(F)F)c1C1CC1 + hydrogen chloride, Cl	chlorination of the aromatic ring	-1.191	-1.167
N#Cc1cccc(C(F)(F)F)c1C1CC1 + chlorine, ClCl = N#Cc1cccc(C(F)(F)F)c1C1CC1Cl + hydrogen chloride, Cl	chlorination of a saturated carbon	-1.196	-1.167
N#Cc1cccc(C(F)(F)F)c1C1CC1 + hydrogen, [H][H] = CCCc1c(C#N)cccc1C(F)(F)F	opening of the three-membered ring with hydrogen	-1.662	-1.330
N#Cc1cccc(CO)c1Cl + nitric acid, O[N+](=O)[O-] = N#Cc1ccc([N+](=O)[O-])c(CO)c1Cl + water, O	nitration of the aromatic ring with nitric acid	-1.044	-0.959
N#Cc1cccc(CO)c1Cl + water, O = NC(=O)c1cccc(CO)c1Cl	addition of water to the C≡N bond	-0.700	-0.197
N#Cc1cccc(CO)c1Cl = N#Cc1cccc(C=O)c1Cl + hydrogen, [H][H]	loss of hydrogen from the alcohol	0.764	0.390
N#Cc1cccc(CO)c1Cl + nitric acid, O[N+](=O)[O-] = N#Cc1cc([N+](=O)[O-])cc(CO)c1Cl + water, O	nitration of the aromatic ring with nitric acid	-1.190	-1.132
NC(=O)c1c(F)cccc1C(=O)O + methane, C = Cc1cccc(F)c1C(N)=O + formic acid, O=CO	exchange of groups with methane	0.241	0.130
NC(=O)c1c(F)cccc1C(=O)O + methanol, CO = COC(=O)c1cccc(F)c1C(N)=O + water, O	esterification with methanol	-0.220	-0.184
NC(=O)c1c(F)cccc1C(=O)O + nitric acid, O[N+](=O)[O-] = NC(=O)c1c(F)ccc([N+](=O)[O-])c1C(=O)O + water, O	nitration of the aromatic ring with nitric acid	-1.013	-0.963
NC(=O)c1c(F)cccc1C(=O)O + chlorine, ClCl = NC(=O)c1c(C(=O)O)ccc(Cl)c1F + hydrogen chloride, Cl	chlorination of the aromatic ring	-1.123	-1.101
NC(=O)c1cccc(C(N)=O)c1C(F)(F)F + nitric acid, O[N+](=O)[O-] = NC(=O)c1ccc([N+](=O)[O-])c(C(N)=O)c1C(F)(F)F + water, O	nitration of the aromatic ring with nitric acid	-1.012	-0.951
NC(=O)c1cccc(C(N)=O)c1C(F)(F)F + methane, C = Cc1c(C(N)=O)cccc1C(N)=O + fluoroform, FC(F)F	exchange of groups with methane	-0.025	-0.129
NC(=O)c1cccc(C(N)=O)c1C(F)(F)F + methane, C = Cc1cccc(C(N)=O)c1C(F)(F)F + formamide, NC=O	exchange of groups with methane	0.220	0.113
NC(=O)c1cccc(C(N)=O)c1C(F)(F)F + water, O = ammonia, N + NC(=O)c1cccc(C(=O)O)c1C(F)(F)F	hydrolysis of the C(=O)-N bond	0.097	0.113
NC(=O)c1cccc(N)c1Cc1ccccc1 + chlorine, ClCl = NC(=O)c1cc(Cl)cc(N)c1Cc1ccccc1 + hydrogen chloride, Cl	chlorination of the aromatic ring	-1.276	-1.250
NC(=O)c1cccc(N)c1Cc1ccccc1 + methane, C = Cc1c(N)cccc1C(N)=O + toluene, Cc1ccccc1	exchange of groups with methane	0.207	0.053
NC(=O)c1cccc(N)c1Cc1ccccc1 + chlorine, ClCl = NC(=O)c1ccc(Cl)c(N)c1Cc1ccccc1 + hydrogen chloride, Cl	chlorination of the aromatic ring	-1.323	-1.288
NC(=O)c1cccc(N)c1Cc1ccccc1 + methane, C = Cc1cccc(N)c1Cc1ccccc1 + formamide, NC=O	exchange of groups with methane	0.363	0.247
NC(=O)c1cccc(S)c1S + chlorine, ClCl = NC(=O)c1ccc(Cl)c(S)c1S + hydrogen chloride, Cl	chlorination of the aromatic ring	-1.222	-1.193
NC(=O)c1cccc(S)c1S + nitric acid, O[N+](=O)[O-] = NC(=O)c1ccc([N+](=O)[O-])c(S)c1S + water, O	nitration of the aromatic ring with nitric acid	-1.063	-0.994
NC(=O)c1cccc(S)c1S + methane, C = Cc1cccc(S)c1S + formamide, NC=O	exchange of groups with methane	0.303	0.175
NC(=O)c1cccc(S)c1S + chlorine, ClCl = NC(=O)c1c(Cl)ccc(S)c1S + hydrogen chloride, Cl	chlorination of the aromatic ring	-1.140	-1.130
NCc1c(Br)cccc1[N+](=O)[O-] + methane, C = methylamine, CN + Cc1c(Br)cccc1[N+](=O)[O-]	exchange of groups with methane	0.210	0.096
NCc1c(Br)cccc1[N+](=O)[O-] + nitric acid, O[N+](=O)[O-] = NCc1c([N+](=O)[O-])ccc([N+](=O)[O-])c1Br + water, O	nitration of the aromatic ring with nitric acid	-0.905	-0.846
NCc1c(Br)cccc1[N+](=O)[O-] + hydrogen chloride, Cl = NCc1c(Cl)cccc1[N+](=O)[O-] + hydrogen bromide, Br	exchange of bromine for chlorine	0.046	0.043
NCc1c(Br)cccc1[N+](=O)[O-] + chlorine, ClCl = NCc1c([N+](=O)[O-])ccc(Cl)c1Br + hydrogen chloride, Cl	chlorination of the aromatic ring	-1.142	-1.113
NCc1c(CO)cccc1Cc1ccccc1 + chlorine, ClCl = NCc1c(Cc2ccccc2)cccc1C(O)Cl + hydrogen chloride, Cl	chlorination of a saturated carbon	-1.596	-1.531
NCc1c(CO)cccc1Cc1ccccc1 + methane, C = methylamine, CN + Cc1c(CO)cccc1Cc1ccccc1	exchange of groups with methane	0.304	0.163
NCc1c(CO)cccc1Cc1ccccc1 + chlorine, ClCl = NCc1c(CO)cccc1Cc1cccc(Cl)c1 + hydrogen chloride, Cl	chlorination of the aromatic ring	-1.280	-1.244
NCc1c(CO)cccc1Cc1ccccc1 + chlorine, ClCl = NCc1c(CO)cccc1C(Cl)c1ccccc1 + hydrogen chloride, Cl	chlorination of a saturated carbon	-1.240	-1.189